Conformers of CN(C)[C@@]12CCOC[C@H]1C[C@@H]2CO, computed (gas phase, atoms numbered as in the SMILES, hydrogens last, ±0.4 kJ/mol):

conformer,shape,energy above the lowest (kJ/mol)
1,C1-N2-C4-C5 73°; C10-C11-C12-O13 72°; C11-C12-O13-H32 -177°; N2 on C4 axial; C11 on C4 equatorial; C10 on C9 equatorial,0.0
2,C1-N2-C4-C5 -162°; C10-C11-C12-O13 68°; C11-C12-O13-H32 60°; N2 on C4 axial; C11 on C4 equatorial; C10 on C9 equatorial,0.1
3,C1-N2-C4-C5 -162°; C10-C11-C12-O13 -46°; C11-C12-O13-H32 176°; N2 on C4 axial; C11 on C4 equatorial; C10 on C9 equatorial,2.1
4,C1-N2-C4-C5 -162°; C10-C11-C12-O13 -47°; C11-C12-O13-H32 73°; N2 on C4 axial; C11 on C4 equatorial; C10 on C9 equatorial,3.6
5,C1-N2-C4-C5 66°; C10-C11-C12-O13 -173°; C11-C12-O13-H32 -63°,12.3